**Torsional profiles (computed, gas phase, the rest relaxed at each angle, atoms numbered as in the SMILES, hydrogens last, machine-learned potential, ±0.1 kcal/mol)**

**C=C(C)c1cccs1**

C1-C2-C4-C5 angle (degrees): relative energy (kcal/mol)
0: 1.2
30: 1.1
60: 2.4
90: 3.7
120: 2.5
150: 0.6
180: 0.0
210: 0.6
240: 2.5
270: 3.7
300: 2.4
330: 1.1

**O=C1OC[C@@H]1S**

C4-C5-S6-H10 angle (degrees): relative energy (kcal/mol)
0: 2.3
30: 2.5
60: 1.4
90: 0.9
120: 1.4
150: 1.3
180: 0.5
210: 0.3
240: 0.6
270: 0.6
300: 0.0
330: 0.7

**CC(=O)[C@@H]1C=CC2=CC=C[C@@H]21**

C1-C2-C4-C5 angle (degrees): relative energy (kcal/mol)
0: 2.2
30: 0.5
60: 0.0
90: 0.8
120: 2.8
150: 3.4
180: 2.4
210: 2.0
240: 2.8
270: 2.1
300: 2.5
330: 2.7

**O=C(O)C1=NOCC1**

O1-C2-C4-N5 angle (degrees): relative energy (kcal/mol)
0: 9.5
30: 9.6
60: 10.3
90: 9.6
120: 5.6
150: 1.5
180: 0.0
210: 1.5
240: 5.6
270: 9.6
300: 10.3
330: 9.6

**ClCc1ccno1**

Cl1-C2-C3-C4 angle (degrees): relative energy (kcal/mol)
0: 0.0
30: 0.3
60: 0.7
90: 0.1
120: 0.4
150: 1.8
180: 3.3
210: 1.8
240: 0.4
270: 0.1
300: 0.7
330: 0.3

**N#CCc1cnc[nH]1**

C2-C3-C4-C5 angle (degrees): relative energy (kcal/mol)
0: 1.4
30: 1.9
60: 2.5
90: 1.4
120: 0.3
150: 0.0
180: 0.1
210: 0.0
240: 0.3
270: 1.4
300: 2.5
330: 1.9